Distorted molecules, calculated positions (Å) and forces (eV/Å, ±0.009). Atoms in the order of the SMILES, hydrogens last

CC(=O)OCSSCCc1ccccc1

Energy above the relaxed shape: 0.339 eV

atom x y z Fx Fy Fz
C1 0.919 -0.125 2.756 -0.140 1.784 -1.294
C2 2.130 0.405 1.956 -2.775 -1.904 1.599
O3 3.045 -0.292 1.679 1.929 -0.551 -0.675
O4 1.934 1.647 1.593 0.588 1.593 -0.763
C5 2.994 2.210 0.796 -0.254 -0.402 -0.657
S6 2.914 1.703 -0.992 -0.221 0.566 0.963
S7 1.256 2.743 -1.598 0.160 -0.243 0.113
C8 -0.077 1.587 -1.125 0.772 0.157 -0.497
C9 -0.028 0.286 -1.910 -1.113 0.480 -0.316
C10 -1.033 -0.681 -1.375 -0.799 -0.816 0.587
C11 -2.398 -0.627 -1.731 1.023 -1.303 1.205
C12 -3.301 -1.550 -1.163 0.298 0.981 -0.238
C13 -2.898 -2.463 -0.206 0.627 -0.251 0.179
C14 -1.538 -2.505 0.177 -0.982 0.106 -0.901
C15 -0.629 -1.654 -0.427 -0.182 0.825 -0.402
H16 0.065 -0.235 2.056 0.485 -0.009 0.337
H17 1.141 -1.054 3.207 0.295 -0.804 0.453
H18 0.634 0.645 3.471 -0.069 -0.220 0.177
H19 2.877 3.275 0.907 -0.020 0.218 -0.247
H20 3.963 1.874 1.145 0.057 -0.109 0.109
H21 -0.046 1.453 -0.066 0.201 -0.297 0.693
H22 -0.959 2.147 -1.320 -0.917 0.414 -0.347
H23 -0.289 0.501 -2.956 0.410 -0.014 0.177
H24 0.960 -0.115 -1.835 0.611 -0.343 -0.138
H25 -2.727 0.095 -2.430 -0.372 0.599 -0.655
H26 -4.334 -1.465 -1.447 -0.280 -0.185 -0.068
H27 -3.610 -3.171 0.217 0.226 0.267 -0.075
H28 -1.226 -3.263 0.853 0.319 -0.320 0.543
H29 0.420 -1.666 -0.172 0.120 -0.219 0.136

CP(C)/C=C/[C@@H](O)C1CCC1

Energy above the relaxed shape: 0.500 eV

atom x y z Fx Fy Fz
C1 -1.287 -2.670 -2.024 1.173 1.876 2.590
P2 -1.259 -0.870 -2.628 -0.073 -1.074 0.698
C3 -0.133 -1.126 -4.018 1.233 0.427 -1.677
C4 -0.078 -0.205 -1.424 0.476 0.573 0.587
C5 -0.374 0.875 -0.652 1.724 -2.185 -0.961
C6 0.571 1.407 0.338 0.327 0.077 1.327
O7 0.767 2.786 0.187 0.324 1.070 -0.834
C8 0.056 1.258 1.750 -2.567 0.212 0.061
C9 0.918 1.596 2.957 0.208 0.539 0.367
C10 0.334 0.360 3.649 0.688 0.469 2.209
C11 -0.093 -0.175 2.337 -0.819 -0.486 -1.725
H12 -1.801 -3.255 -2.698 -1.196 -1.294 -1.420
H13 -1.780 -2.700 -1.011 0.262 0.028 -1.099
H14 -0.270 -3.079 -1.864 -0.370 0.307 -0.287
H15 -0.623 -1.678 -4.845 0.071 0.112 0.562
H16 0.132 -0.134 -4.491 -0.178 -0.939 0.661
H17 0.823 -1.667 -3.782 -0.860 0.503 -0.011
H18 0.938 -0.676 -1.316 -0.991 0.391 -0.094
H19 -1.286 1.366 -0.741 -1.603 0.781 -0.157
H20 1.534 0.891 0.305 0.069 -0.220 -0.253
H21 1.055 2.959 -0.721 -0.114 -0.049 0.420
H22 -0.957 1.801 1.852 1.419 -0.708 -0.314
H23 1.950 1.458 2.711 0.796 -0.121 -0.113
H24 0.818 2.565 3.460 -0.116 -0.229 -0.300
H25 1.029 -0.229 4.265 -0.287 0.087 -0.216
H26 -0.491 0.675 4.289 -0.112 -0.202 -0.088
H27 0.666 -0.818 1.898 0.090 -0.159 -0.029
H28 -1.072 -0.674 2.236 0.425 0.216 0.096

C=C[C@@H](N/C=C/C=O)N(C)C

Energy above the relaxed shape: 10.686 eV

atom x y z Fx Fy Fz
C1 0.536 -2.350 1.733 1.558 -4.350 5.962
C2 0.888 -1.133 1.720 3.447 -1.040 3.778
C3 0.707 -0.331 0.663 -8.012 5.965 -1.719
N4 -0.688 -0.558 -0.187 0.800 -1.857 13.672
C5 -0.779 -0.763 -1.370 -4.527 -1.210 -4.092
C6 0.019 -0.353 -2.270 4.280 1.520 -7.750
C7 -0.358 -0.482 -3.639 -0.316 -2.891 -6.809
O8 0.424 -0.439 -5.037 -3.709 0.285 7.722
N9 0.444 1.007 1.011 1.344 -1.450 6.783
C10 0.561 1.902 0.051 -5.558 7.352 0.913
C11 -0.547 1.289 2.222 -0.813 9.503 -11.759
H12 -0.050 -2.862 1.154 -3.341 -1.989 -4.139
H13 0.758 -3.111 2.590 0.172 1.938 -1.166
H14 1.642 -0.815 2.453 -0.630 0.232 -0.178
H15 1.280 -0.218 -0.093 4.916 -0.464 -4.638
H16 -1.366 -0.885 0.602 1.051 0.547 -2.754
H17 -1.750 -0.985 -1.717 -1.190 -0.844 -0.531
H18 0.981 0.081 -2.264 1.039 0.309 1.094
H19 -1.506 -1.047 -3.793 3.142 1.861 0.207
H20 1.321 1.853 -0.612 2.679 -0.316 -1.738
H21 0.596 3.169 0.823 0.167 -3.143 -2.668
H22 -0.465 2.022 -0.565 1.862 0.109 0.842
H23 -0.442 0.608 2.802 0.707 -8.233 7.206
H24 -0.295 2.336 2.637 -0.434 -1.807 -0.717
H25 -1.532 1.336 1.539 1.366 -0.025 2.480